Conformers (computed, isolated molecules, atoms numbered as in the SMILES, hydrogens last, from a machine-learned potential, ±0.4 kJ/mol)

CN[C@]1(F)C[C@@H](N)CCC[C@H]1C=O:

conformer	shape	energy above the lowest (kJ/mol)
1	C1-N2-C3-F4 52°; C5-C6-N7-H21 179°; C10-C11-C12-O13 -156°; hydrogen bond N2-H···O13 2.24 Å	0.00
2	C1-N2-C3-F4 -57°; C5-C6-N7-H21 -177°; C10-C11-C12-O13 -2°	3.85
3	C1-N2-C3-F4 -63°; C5-C6-N7-H21 -64°; C10-C11-C12-O13 -113°	6.59
4	C1-N2-C3-F4 60°; C5-C6-N7-H21 67°; C10-C11-C12-O13 -4°	6.65
5	C1-N2-C3-F4 53°; C5-C6-N7-H21 -55°; C10-C11-C12-O13 -14°	10.47

CN[C@]1(F)C[C@@H](N)CCC[C@@H]1C=O:

conformer	shape	energy above the lowest (kJ/mol)
1	C1-N2-C3-F4 59°; C5-C6-N7-H21 64°; C10-C11-C12-O13 -48°	0.00
2	C1-N2-C3-F4 65°; C5-C6-N7-H21 69°; C10-C11-C12-O13 16°	3.51
3	C1-N2-C3-F4 65°; C5-C6-N7-H21 -170°; C10-C11-C12-O13 -121°	8.84
4	C1-N2-C3-F4 -56°; C5-C6-N7-H21 -70°; C10-C11-C12-O13 9°	11.91
5	C1-N2-C3-F4 54°; C5-C6-N7-H21 56°; C10-C11-C12-O13 109°	14.84

C[Si](C)(C)CBCN:

conformer	shape	energy above the lowest (kJ/mol)
1	C1-Si2-C5-B6 -81°; Si2-C5-B6-C7 -94°; C5-B6-C7-N8 -2°; B6-C7-N8-H23 -176°	0.00
2	C1-Si2-C5-B6 177°; Si2-C5-B6-C7 -95°; C5-B6-C7-N8 150°; B6-C7-N8-H23 166°	4.77
3	C1-Si2-C5-B6 -67°; Si2-C5-B6-C7 -101°; C5-B6-C7-N8 173°; B6-C7-N8-H23 -49°	7.93
4	C1-Si2-C5-B6 -59°; Si2-C5-B6-C7 -94°; C5-B6-C7-N8 -4°; B6-C7-N8-H23 -60°	8.26

O=S(=O)(CO)NCO:

conformer	shape	energy above the lowest (kJ/mol)
1	O1-S2-C4-O5 -175°; S2-C4-O5-H11 56°; O1-S2-N6-C7 179°; S2-N6-C7-O8 83°; N6-C7-O8-H15 -71°; hydrogen bond O8-H···O5 1.97 Å	0.00
2	O1-S2-C4-O5 -179°; S2-C4-O5-H11 61°; O1-S2-N6-C7 144°; S2-N6-C7-O8 -72°; N6-C7-O8-H15 68°; hydrogen bond O8-H···O3 2.26 Å	5.91
3	O1-S2-C4-O5 -70°; S2-C4-O5-H11 -79°; O1-S2-N6-C7 179°; S2-N6-C7-O8 -78°; N6-C7-O8-H15 -179°; hydrogen bond O5-H···O8 2.02 Å	12.87

15
O=S(=O)(CO)NCO conformer 1, 0.00 kJ/mol
O -1.019 1.029 -2.153
S -0.759 0.708 -0.790
O -1.446 1.335 0.298
C -1.114 -1.039 -0.589
O -0.992 -1.414 0.759
N 0.829 0.929 -0.544
C 1.435 0.717 0.762
O 1.741 -0.620 1.041
H -0.403 -1.614 -1.175
H -2.123 -1.176 -0.980
H -1.579 -0.842 1.266
H 1.386 0.664 -1.344
H 2.377 1.257 0.770
H 0.758 1.154 1.494
H 0.908 -1.088 1.185

15
O=S(=O)(CO)NCO conformer 2, 5.91 kJ/mol
O -0.813 -1.345 1.798
S -0.583 -0.632 0.584
O -0.739 -1.255 -0.703
C -1.690 0.770 0.559
O -1.546 1.503 -0.619
N 0.911 0.018 0.663
C 1.703 0.093 -0.558
O 2.175 -1.144 -1.006
H -2.686 0.341 0.693
H -1.441 1.406 1.403
H -1.765 0.919 -1.352
H 1.400 -0.325 1.478
H 1.094 0.595 -1.307
H 2.574 0.701 -0.336
H 1.408 -1.648 -1.298

15
O=S(=O)(CO)NCO conformer 3, 12.87 kJ/mol
O -0.596 1.019 2.353
S -0.677 0.089 1.278
O -1.727 -0.873 1.179
C 0.873 -0.829 1.171
O 1.927 -0.032 0.737
N -0.733 1.012 -0.083
C -0.798 0.400 -1.367
O 0.503 -0.076 -1.735
H 0.673 -1.679 0.519
H 1.069 -1.169 2.185
H 1.831 0.048 -0.219
H -0.161 1.841 -0.005
H -1.136 1.142 -2.088
H -1.509 -0.423 -1.313
H 0.460 -0.468 -2.611

N#CC[C@H](Br)CCCN:

conformer	shape	energy above the lowest (kJ/mol)
1	C2-C3-C4-Br5 68°; C3-C4-C6-C7 -177°; C4-C6-C7-C8 50°; C6-C7-C8-N9 52°; C7-C8-N9-H19 -179°	0.00
2	C2-C3-C4-Br5 -173°; C3-C4-C6-C7 -174°; C4-C6-C7-C8 -180°; C6-C7-C8-N9 63°; C7-C8-N9-H19 68°	1.08

CC(=O)N[C@H]1CC[C@@H](F)CCC[C@@H]1Oc1ncnn1C(F)F:

conformer	shape	energy above the lowest (kJ/mol)
1	C1-C2-N4-C5 178°; C2-N4-C5-C6 84°; C12-C13-O14-C15 138°; C13-O14-C15-N16 10°; N18-N19-C20-F21 125°; hydrogen bond N4-H···N16 2.18 Å	0.00
2	C1-C2-N4-C5 174°; C2-N4-C5-C6 136°; C12-C13-O14-C15 141°; C13-O14-C15-N16 -24°; N18-N19-C20-F21 41°	4.69
3	C1-C2-N4-C5 172°; C2-N4-C5-C6 134°; C12-C13-O14-C15 140°; C13-O14-C15-N16 -26°; N18-N19-C20-F21 40°	5.13
4	C1-C2-N4-C5 176°; C2-N4-C5-C6 78°; C12-C13-O14-C15 136°; C13-O14-C15-N16 15°; N18-N19-C20-F21 -119°; hydrogen bond N4-H···N16 2.14 Å	5.75
5	C1-C2-N4-C5 177°; C2-N4-C5-C6 77°; C12-C13-O14-C15 137°; C13-O14-C15-N16 10°; N18-N19-C20-F21 -61°; hydrogen bond N4-H···N16 2.16 Å	7.38